## Computed acidities (gas phase, 298.15 K, machine-learned potential, ±0.5 kcal/mol)

### C#CCC=CC(C)=O

| ion formed | atom | deprotonation enthalpy (kcal/mol) |
| --- | --- | --- |
| C#CCC=CC([CH2-])=O | C | 361.3 |
| [C-]#CCC=CC(C)=O | C | 372.7 |

### COCC(C)=O

| ion formed | atom | deprotonation enthalpy (kcal/mol) |
| --- | --- | --- |
| [CH2-]C(=O)COC | C | 365.3 |
| CO[CH-]C(C)=O | C | 365.9 |

### C=CC(C=O)CF

| ion formed | atom | deprotonation enthalpy (kcal/mol) |
| --- | --- | --- |
| C=C[C-](C=O)CF | C | 339.5 |

### ON=CC1NCCS1

| ion formed | atom | deprotonation enthalpy (kcal/mol) |
| --- | --- | --- |
| [O-]N=CC1NCCS1 | O | 352.4 |

### O=C(O)CC=CCF

| ion formed | atom | deprotonation enthalpy (kcal/mol) |
| --- | --- | --- |
| O=C([O-])CC=CCF | O | 338.9 |
| O=C(O)[CH-]C=CCF | C | 345.7 |

### NCc1ccccc1

| ion formed | atom | deprotonation enthalpy (kcal/mol) |
| --- | --- | --- |
| [NH-]Cc1ccccc1 | N | 390.0 |

### O=CCC(=O)CBr

| ion formed | atom | deprotonation enthalpy (kcal/mol) |
| --- | --- | --- |
| O=C[CH-]C(=O)CBr | C | 330.8 |
| O=CCC(=O)[CH-]Br | C | 347.9 |